**Geometry and vibrations, computed (isolated molecules, Å, at the energy minimum)**

CC(=O)N[C@@H]1CC[C@@H](SCCNO)CC1, C10H20N2O2S:

35
C10H20N2O2S
O -4.7059 1.6822 -2.6333
N 2.9332 -0.9425 1.0055
H 5.9547 -0.6197 0.0550
H 5.7955 -2.1115 0.9704
H 5.3458 -0.5707 1.7229
C -3.5916 1.3680 -0.0329
C -0.8285 -1.1822 1.3880
H -3.4553 3.2575 -1.0483
H -4.6701 1.2774 -0.1525
H -3.3947 1.8016 0.9483
H -1.4723 -1.1318 2.2657
C 5.3470 -1.1362 0.7933
O 3.7898 -1.8532 -0.8734
H 1.8128 -0.0217 -1.2731
C 3.9663 -1.3424 0.2196
H -1.1633 0.8785 0.8816
H 1.4680 -2.0336 0.0692
C 1.5519 -1.0710 0.5793
H 1.3089 0.9975 0.0758
S -2.9784 -0.3330 -0.0624
H -0.4406 -1.0792 -1.3402
C -0.3028 -0.1254 -0.8229
H -2.9769 0.8108 -2.5149
C -1.2299 -0.0978 0.3902
C 0.6372 -1.0582 1.7942
H -1.9446 2.3534 -1.0325
C -3.0272 2.2584 -1.1346
H 0.7822 -0.1169 2.3370
H -4.8641 2.1931 -3.4290
N -3.2732 1.7844 -2.4858
C 1.1567 0.0253 -0.4047
H 3.1319 -0.4882 1.8780
H -0.9965 -2.1601 0.9268
H -0.5752 0.6561 -1.5323
H 0.9094 -1.8690 2.4720

Harmonic vibrations (cm^-1): 26, 32, 40, 49, 57, 78, 87, 115, 176, 189, 228, 241, 252, 266, 306, 328, 357, 375, 395, 415, 450, 455, 474, 544, 548, 633, 659, 681, 771, 799, 816, 844, 873, 908, 914, 930, 947, 986, 998, 1019, 1037, 1047, 1059, 1068, 1072, 1121, 1124, 1148, 1159, 1180, 1210, 1230, 1243, 1265, 1272, 1291, 1302, 1321, 1325, 1337, 1354, 1360, 1372, 1384, 1391, 1394, 1404, 1417, 1459, 1474, 1480, 1486, 1491, 1495, 1498, 1506, 1514, 1546, 1743, 3003, 3014, 3016, 3029, 3036, 3047, 3052, 3055, 3057, 3077, 3088, 3094, 3097, 3100, 3122, 3140, 3150, 3442, 3651, 3844
Zero-point energy: 191.5 kcal/mol
Entropy at 298.15 K (vibrations below 60 cm^-1 counted as 60): 562.7 J/(mol K)
Rotational constants (GHz): 1.283, 0.192, 0.178

CC(=O)N[C@H]1CC[C@]1(Cl)[N+](=O)[O-], C6H9ClN2O3:

21
C6H9ClN2O3
N 1.2015 -0.1056 0.1678
O -2.8412 0.1992 1.3177
C 1.2181 0.1504 1.5159
H -1.9288 0.9940 -2.1771
C -1.3041 -0.1373 -0.4478
C 0.1376 0.4331 -0.6098
C 2.2400 -0.6107 2.3163
C 0.0615 0.0690 -2.0993
H 0.4894 0.7785 -2.7998
O -2.2755 1.8806 0.0687
H 1.7482 -1.4643 2.7813
H 2.6160 0.0339 3.1047
H 0.4665 -0.9247 -2.2842
H 1.6563 -0.9383 -0.1648
H 3.0649 -0.9683 1.7042
N -2.2274 0.7066 0.4054
H -2.0181 -0.7704 -2.4650
Cl -1.3290 -1.8031 0.0765
O 0.4387 0.9425 2.0077
H 0.0645 1.5071 -0.4519
C -1.4791 0.0278 -1.9664

Harmonic vibrations (cm^-1): 37, 50, 63, 75, 83, 171, 203, 233, 263, 328, 340, 410, 435, 461, 473, 545, 594, 656, 695, 703, 769, 837, 877, 942, 947, 990, 1016, 1025, 1061, 1101, 1143, 1151, 1209, 1235, 1260, 1273, 1286, 1300, 1376, 1382, 1409, 1475, 1479, 1495, 1502, 1531, 1624, 1761, 3057, 3079, 3102, 3115, 3135, 3152, 3163, 3174, 3632
Zero-point energy: 99.9 kcal/mol
Entropy at 298.15 K (vibrations below 60 cm^-1 counted as 60): 464.6 J/(mol K)
Rotational constants (GHz): 1.091, 0.708, 0.640

CC(=O)N[C@H]1CC[C@@H]1C(N)=O, C7H12N2O2:

23
C7H12N2O2
O 0.3381 1.2081 -3.2945
C -1.4470 -0.6984 1.2813
H -2.6610 -2.4134 1.5524
H 2.4580 1.1789 1.2193
C 0.7691 0.1949 -1.1923
N -1.3934 1.0961 -1.8380
H 0.8244 -0.8662 -1.4427
H -1.7477 0.8307 -0.9273
H -2.5418 -1.3719 2.9625
H 0.0599 1.3201 0.5408
C 2.1818 0.7873 -1.0054
C 0.5501 0.3694 0.3335
C -1.9756 -1.8120 2.1451
H 2.9897 0.3284 -1.5649
O -2.1954 0.1294 0.7746
C 2.0748 0.4600 0.5003
H 2.4957 -0.5236 0.7152
N -0.1086 -0.6603 1.0990
H -1.9991 1.5369 -2.5059
C -0.1143 0.8821 -2.2089
H -1.1926 -2.4487 2.5500
H 2.1794 1.8578 -1.1972
H 0.4556 -1.3857 1.5031

Harmonic vibrations (cm^-1): 39, 56, 63, 98, 136, 187, 199, 261, 322, 350, 427, 448, 472, 502, 544, 594, 641, 669, 685, 766, 803, 831, 940, 957, 960, 1012, 1030, 1041, 1063, 1106, 1128, 1149, 1165, 1220, 1238, 1257, 1264, 1271, 1297, 1327, 1388, 1410, 1419, 1480, 1489, 1494, 1511, 1556, 1663, 1722, 1747, 3052, 3060, 3065, 3088, 3092, 3130, 3146, 3149, 3158, 3464, 3649, 3687
Zero-point energy: 121.7 kcal/mol
Entropy at 298.15 K (vibrations below 60 cm^-1 counted as 60): 446.2 J/(mol K)
Rotational constants (GHz): 1.714, 0.778, 0.573

CC(=O)N[C@H]1CC[C@H]1CO[C@H]1CCCS1, C11H19NO2S:

34
C11H19NO2S
H -1.4954 -0.0678 1.6290
H -0.4258 -0.3334 -0.8386
H -3.1740 0.5206 1.5543
C -0.9464 2.2193 0.2297
C 2.3245 -0.8816 1.7308
C -1.1323 -1.3312 -3.0487
O -2.9308 0.1974 -2.6712
C 2.1469 -2.2713 -0.2573
H -1.1077 3.1575 -0.3018
C 0.5259 1.9003 0.1561
C -1.8791 1.0537 -0.2076
C -1.5712 2.1223 1.6437
H 1.4664 -2.8332 -0.8927
H 2.8167 1.0385 0.7932
H 0.5571 -1.9645 1.1678
O 0.7898 0.7132 0.8957
H -2.7710 1.4313 -0.7006
H 1.8515 -3.0109 1.7577
H 3.3967 -1.0591 1.8244
H 1.1212 2.7227 0.5687
H 1.9306 -0.5785 2.6994
H 3.1238 -2.7510 -0.2780
S 2.3244 -0.5761 -0.9204
C -2.1434 0.7318 1.2786
N -1.3359 0.0372 -1.0617
H -0.1073 -1.4534 -2.7026
H 0.8217 1.7506 -0.8889
H -1.6571 -2.2813 -2.9595
H -2.3495 2.8675 1.7927
H -1.1346 -1.0441 -4.0964
C -1.8895 -0.2875 -2.2623
C 1.6365 -2.1193 1.1702
H -0.8758 2.1571 2.4792
C 2.0931 0.2236 0.7173

Harmonic vibrations (cm^-1): 25, 36, 48, 64, 77, 94, 110, 123, 165, 198, 222, 266, 277, 351, 371, 413, 424, 463, 501, 554, 570, 584, 624, 659, 692, 724, 740, 783, 840, 859, 894, 901, 916, 938, 955, 963, 978, 994, 1006, 1021, 1044, 1059, 1062, 1084, 1092, 1139, 1149, 1168, 1187, 1196, 1216, 1235, 1242, 1260, 1269, 1271, 1280, 1297, 1308, 1312, 1345, 1356, 1368, 1370, 1380, 1405, 1430, 1478, 1479, 1480, 1490, 1497, 1500, 1507, 1512, 1559, 1745, 2989, 3032, 3047, 3051, 3057, 3060, 3067, 3069, 3075, 3080, 3107, 3118, 3119, 3127, 3127, 3130, 3145, 3153, 3590
Zero-point energy: 184.9 kcal/mol
Entropy at 298.15 K (vibrations below 60 cm^-1 counted as 60): 533.5 J/(mol K)
Rotational constants (GHz): 0.676, 0.435, 0.318

CC(=O)N[C@H]1CC[C@@H]1CO[C@H]1CCCS1, C11H19NO2S:

34
C11H19NO2S
H -1.0903 0.5680 4.9469
S 0.4722 -3.2954 -1.5089
C 1.8602 1.7331 -0.6361
H -0.2810 -1.0424 -3.4621
H -1.6669 -1.9182 -4.1234
H -0.5202 2.2359 4.7200
C 1.1419 -0.6779 0.1927
H -0.5523 1.4094 0.3120
H 2.9147 1.9003 -0.8379
C -0.9525 -1.8852 -3.3012
H -2.2004 1.8026 4.3669
H 0.3963 2.6982 2.7354
C 1.4916 0.7540 0.5026
H 0.5051 3.5552 -0.4372
H 1.7544 3.3650 0.8141
N -0.0205 1.9324 2.2383
C -0.5481 -1.8949 -0.9072
H 0.6901 -3.1943 -3.9116
H 2.2494 0.7837 1.2889
H -0.9300 -2.1623 0.0803
C 0.3373 1.7146 0.8602
H 2.0202 -1.2414 -0.1387
C -0.8474 1.0831 2.9003
C -1.1692 1.4562 4.3267
H -2.1172 -0.7597 -1.8247
H -0.7812 -4.0452 -3.4180
C 1.0897 2.8348 0.1297
C -1.6368 -1.7290 -1.9497
H 0.7374 -1.1545 1.0917
C -0.1505 -3.1794 -3.2228
H 1.3476 1.4593 -1.5556
O -1.3196 0.0919 2.3667
H -2.3825 -2.5129 -1.8112
O 0.1582 -0.6852 -0.8270

Harmonic vibrations (cm^-1): 8, 28, 43, 58, 70, 74, 94, 135, 140, 193, 216, 261, 272, 331, 365, 392, 402, 427, 461, 503, 558, 589, 634, 652, 672, 696, 733, 807, 815, 858, 896, 904, 919, 936, 946, 963, 971, 995, 1010, 1034, 1059, 1061, 1075, 1086, 1136, 1150, 1159, 1170, 1179, 1192, 1222, 1237, 1246, 1256, 1261, 1270, 1276, 1284, 1308, 1314, 1344, 1360, 1368, 1374, 1404, 1418, 1432, 1479, 1479, 1488, 1489, 1495, 1506, 1508, 1512, 1544, 1737, 3002, 3047, 3049, 3051, 3054, 3056, 3058, 3062, 3065, 3082, 3101, 3106, 3118, 3123, 3129, 3136, 3144, 3154, 3652
Zero-point energy: 184.6 kcal/mol
Entropy at 298.15 K (vibrations below 60 cm^-1 counted as 60): 543.7 J/(mol K)
Rotational constants (GHz): 0.913, 0.277, 0.243